Electron affinities of radicals (computed, gas phase, 298.15 K, ±0.5 kcal/mol)

radical	anion	electron affinity (kcal/mol)
O=S(=O)([CH]C(F)(F)F)NCO	O=S(=O)([CH-]C(F)(F)F)NCO	77.1
O=S(=O)(CC(F)(F)F)[N]CO	O=S(=O)(CC(F)(F)F)[N-]CO	87.3
[O]CNS(=O)(=O)CC(F)(F)F	O=S(=O)(CC(F)(F)F)NC[O-]	76.7
COC(=O)C1=C(C=O)[N]N=C1Br	COC(=O)c1c(Br)n[n-]c1C=O	97.8